# Calculated tautomeric equilibria (gas phase, 298.15 K, ±0.5 kcal/mol)

tautomer A: tautomer B; ΔH (A to B) (kcal/mol); ΔG (A to B) (kcal/mol)
CCC=CC(=O)OCC(N)=O: CCC=CC(=O)OCC(=N)O; 11.5; 11.1
CCC=CC(=O)OCC(N)=O: CCC=CC(=O)OC=C(N)O; 23.7; 24.0
C=CC(=N)Cc1cccs1: C=CC(N)=Cc1cccs1; -2.9; -2.6